## Geometry, calculated (isolated molecules, Å, at the energy minimum)

37
C15H16N6
H -4.7584 0.3191 2.7728
N 3.6089 -1.7844 -0.9583
N -0.2748 1.4148 -0.7933
N -2.5200 0.8335 0.5031
H -1.1528 1.0926 -1.1673
H -1.6300 -2.4276 -0.9505
H -0.0739 -2.9749 -0.3036
C 1.4726 -1.0960 -1.5489
C 0.8967 1.4135 -1.6294
H -0.6840 -1.3624 0.0903
H 3.5573 1.4520 -0.9673
N 2.3697 -2.0647 -1.3098
H 0.7141 -3.5150 -2.6628
N 4.0242 -0.5347 -0.8509
H 0.5542 1.4273 -2.6634
H -0.3514 1.5068 4.4955
H 1.8340 1.9537 0.8320
H -2.8761 0.8685 4.3183
C -0.6186 -2.1157 -0.6938
H 0.6845 -2.2705 -3.9113
H -0.8331 -2.9473 -3.3100
C -3.7753 0.5677 2.4005
C -1.4900 1.1790 2.6823
C -0.2286 1.4412 0.5700
C -2.7376 0.8714 3.2458
C -0.3209 1.4920 3.4156
C 0.8947 1.7358 1.3174
H 1.4666 2.3343 -1.4757
C 1.8314 0.2434 -1.4167
H -0.4639 -0.7262 -2.3213
C 0.8345 1.7589 2.7288
C 3.1547 0.4510 -1.0747
C 0.0980 -1.5778 -1.9339
C 0.1732 -2.6436 -3.0243
C -1.4501 1.1488 1.2708
H 1.7384 1.9915 3.2744
N -3.6685 0.5441 1.0494
SMILES: CC(C)c1nnncc1CNc1cccc2ccnnc12

17
C5H7N5
H 1.1807 -1.8706 -1.0135
N -0.0181 2.7429 -1.1918
H -0.4562 -1.9013 -1.6592
C -1.2959 2.1171 0.7235
H 1.6613 -0.6321 1.1892
H 0.3832 -1.5558 1.9852
C 0.0312 0.5870 -0.6467
C 0.1272 -1.8834 -0.7415
N -1.9991 2.3342 1.6168
N -0.4756 1.8045 -0.2961
C -0.2143 -0.6708 0.1138
N 0.7697 0.7612 -1.7085
C 0.5955 -0.6545 1.4138
H -0.0776 -2.7918 -0.1785
H 0.3525 0.2059 2.0360
N 0.7133 2.0988 -2.0100
H -1.2778 -0.6912 0.3673
SMILES: CC(C)c1nnnn1C#N

28
C8H15N2O2P
C 0.3654 -1.0085 0.5041
H -3.6146 1.0951 -0.1761
H -3.3957 -0.5381 -0.8136
H 0.9888 0.0939 -1.8369
O 1.1276 -0.0230 0.9508
H 2.5046 2.8876 -1.5559
C 2.0422 -0.0606 -2.0741
O 0.8927 -2.1439 0.0839
C -2.9053 -0.5119 1.9272
H 1.2991 2.2351 -0.4279
H 2.8644 -1.1610 0.7501
N -1.2934 -2.2864 -0.0785
H -3.4334 -1.4202 1.6369
H 2.8453 2.8737 0.1720
C -2.0262 -0.0250 0.7767
C -2.8727 0.3421 -0.4403
H 2.2528 0.4066 -3.0355
H 2.2357 -1.1278 -2.1655
N -0.2775 -2.9753 -0.3031
C 2.3652 2.3222 -0.6353
H -3.6447 0.2442 2.1897
C -0.9979 -1.0463 0.4218
H -2.3089 -0.7337 2.8109
H -2.2545 0.7350 -1.2467
H 3.0025 0.4018 1.5653
H -1.4788 0.8615 1.1057
P 3.1631 0.6816 -0.8271
C 2.5542 -0.1186 0.7213
SMILES: CC(C)c1nnoc1OCP(C)C

23
C7H8N6S2
H 0.6735 5.5015 -3.4262
C -1.8649 -2.2727 0.9073
C -0.5390 -1.8212 0.2968
N 0.8474 2.2373 0.0341
S 1.4530 0.8252 2.5241
N 1.2347 -0.6801 3.2397
H -0.2391 -3.6208 -0.8555
N -0.3741 3.7523 -2.9603
N -0.3597 2.7885 -1.9996
C 0.2184 -0.9808 1.2760
N 0.5873 -1.5005 2.4854
C 0.3072 -3.0203 -0.1292
C 0.5371 4.6650 -2.7607
H -2.4805 -1.4196 1.1891
C 0.6225 0.3268 1.1163
H 1.2447 -2.7018 -0.5830
S 1.4938 4.4337 -1.3611
H -2.4196 -2.8725 0.1871
H 0.5376 -3.6448 0.7330
N 0.3758 1.0712 -0.0267
H -0.7388 -1.1948 -0.5726
C 0.5685 3.0046 -1.1104
H -1.6858 -2.8760 1.7963
SMILES: CC(C)c1nnsc1/N=N/c1nncs1